# Electron affinities of radicals, calculated (gas phase, 298.15 K, ±0.6 kcal/mol)

| radical | anion | electron affinity (kcal/mol) |
| --- | --- | --- |
| [CH2]C(=O)Nc1ccc2ccc(OC)nc2c1 | [CH2-]C(=O)Nc1ccc2ccc(OC)nc2c1 | 49.2 |
| COc1ccc2ccc([N]C(C)=O)cc2n1 | COc1ccc2ccc([N-]C(C)=O)cc2n1 | 65.3 |
| COc1ccc(C2=CC([N+](=O)[O-])=N[N]2)cc1 | COc1ccc(-c2cc([N+](=O)[O-])n[n-]2)cc1 | 84.8 |